Computed reaction energies (isolated molecules, 298.15 K, ±3 kJ/mol)

reaction	type	ΔH (kJ/mol)	ΔG (kJ/mol)
COC(=O)CCc1cccc(SC)c1 + C (methane) -> CCc1cccc(SC)c1 + COC(C)=O (methyl acetate)	exchange of groups with methane	15.1	-0.3
COC(=O)CCc1cccc(SC)c1 + ClCl (chlorine) -> COC(=O)CC(Cl)c1cccc(SC)c1 + Cl (hydrogen chloride)	chlorination of a saturated carbon	-120.3	-117.6
COC(=O)CCc1cccc([N+](=O)[O-])c1 + C (methane) -> CCCc1cccc([N+](=O)[O-])c1 + COC=O (methyl formate)	exchange of groups with methane	41.7	29.4
COC(=O)CCc1cccc([N+](=O)[O-])c1 + O[N+](=O)[O-] (nitric acid) -> COC(=O)CCc1cc([N+](=O)[O-])ccc1[N+](=O)[O-] + O (water)	nitration of the aromatic ring with nitric acid	-106.0	-99.4
COC(=O)c1cccc(CCBr)c1 + C (methane) -> COC=O (methyl formate) + Cc1cccc(CCBr)c1	exchange of groups with methane	40.6	27.5
COC(=O)c1cccc(CCBr)c1 + ClCl (chlorine) -> COC(=O)c1ccc(Cl)c(CCBr)c1 + Cl (hydrogen chloride)	chlorination of the aromatic ring	-124.1	-120.4